Electron affinities of radicals, computed (isolated molecules, 298.15 K, from a machine-learned potential, ±0.5 kcal/mol):

radical: anion, electron affinity (kcal/mol)
CSN1CCN([O])CC1: CSN1CCN([O-])CC1, 18.3
COC(=O)[C](O)C(O)C=O: COC(=O)[C-](O)C(O)C=O, 40.5
COC(=O)C(O)[C](O)C=O: COC(=O)C(O)[C-](O)C=O, 43.5
COC(=O)CC(=O)[CH]C(C)(C)C: COC(=O)CC(=O)[CH-]C(C)(C)C, 49.1
COC(=O)[CH]C(=O)CC(C)(C)C: COC(=O)[CH-]C(=O)CC(C)(C)C, 66.2
COC(=O)C(O)C([O])C=O: COC(=O)C(O)C([O-])C=O, 74.9
COC(=O)C([O])C(O)C=O: COC(=O)C([O-])C(O)C=O, 75.3